Computed isomers (isolated molecules, 298.15 K)

C10H11BrO (±0.9 kJ/mol)

| isomer | ΔH relative to the lowest isomer listed (kJ/mol) |
| --- | --- |
| Br[C@@H]1CO[C@@H](c2ccccc2)C1 | 0.0 |
| Br[C@@H]1CO[C@H](c2ccccc2)C1 | 2.5 |

C8H14O (±0.8 kJ/mol)

| isomer | ΔH relative to the lowest isomer listed (kJ/mol) |
| --- | --- |
| CC/C=C/[C@@H](O)C1CC1 | 0.0 |
| CC/C=C\[C@@H](O)C1CC1 | 6.2 |

C7H12F3NO (±2 kJ/mol)

| isomer | ΔH relative to the lowest isomer listed (kJ/mol) |
| --- | --- |
| N[C@@H]1CC[C@@H](O)[C@@H](C(F)(F)F)C1 | 0.0 |
| N[C@H]1CC[C@H](OC(F)(F)F)CC1 | 3.1 |
| NC[C@@H]1CC[C@@H](OC(F)(F)F)C1 | 34.9 |
| CN(C)[C@@H]1CC[C@H]1OC(F)(F)F | 143.6 |

C7H12NO3P (±0.9 kJ/mol)

| isomer | ΔH relative to the lowest isomer listed (kJ/mol) |
| --- | --- |
| CC(=O)CC(=O)O/N=C/P(C)C | 0.0 |
| CC(=O)CC(=O)O/N=C\P(C)C | 2.2 |

C14H16N6O2S (±4 kJ/mol)

| isomer | ΔH relative to the lowest isomer listed (kJ/mol) |
| --- | --- |
| CC(=O)Nc1ccc(C(=O)N[C@@H]2NCCS2)c2nc(N)cnc12 | 0.0 |
| COC(=O)c1cccc2snc(CNc3n[nH]c(CN)c3N)c12 | 177.1 |
| CNc1cnc(S(N)(=O)=O)cc1NCc1cccc2[nH]ncc12 | 211.2 |
| CC(C)(CS(=O)(=O)Nc1cccc2[nH]cnc12)c1cnncn1 | 225.5 |
| C=C/C=C/Cc1ccnc(CNc2cc(S(N)(=O)=O)ncn2)n1 | 238.9 |

C13H16O (±1 kJ/mol)

| isomer | ΔH relative to the lowest isomer listed (kJ/mol) |
| --- | --- |
| c1ccc(O[C@@H]2CC[C@H]2C2CC2)cc1 | 0.0 |
| c1ccc(O[C@@H]2CC[C@@H]2C2CC2)cc1 | 2.0 |

C5H8BrN (±0.7 kJ/mol)

| isomer | ΔH relative to the lowest isomer listed (kJ/mol) |
| --- | --- |
| C=CC[N@@]1C[C@@H]1Br | 0.0 |
| C=CC[N@@]1C[C@H]1Br | 1.5 |

C5H8S (±0.7 kJ/mol)

| isomer | ΔH relative to the lowest isomer listed (kJ/mol) |
| --- | --- |
| C=CC/C=C\S | 0.0 |
| C=CC/C=C/S | 1.8 |